Relaxed molecules: calculated positions (Å); atoms in the order of the SMILES, hydrogens last

27
C11H16
C 0.845 1.683 -1.660
C -0.383 1.729 -0.763
C -0.284 0.883 0.522
C -1.604 1.010 1.289
C 0.830 1.435 1.409
C -0.061 -0.583 0.162
C -0.987 -1.243 -0.654
C -0.826 -2.577 -1.001
C 0.272 -3.294 -0.533
C 1.199 -2.657 0.278
C 1.034 -1.316 0.619
H 1.075 0.660 -1.956
H 0.678 2.264 -2.566
H 1.723 2.095 -1.164
H -0.585 2.763 -0.465
H -1.256 1.401 -1.331
H -1.578 0.412 2.200
H -2.448 0.673 0.688
H -1.780 2.052 1.566
H 0.865 0.915 2.367
H 0.642 2.491 1.610
H 1.811 1.352 0.943
H -1.850 -0.708 -1.028
H -1.559 -3.058 -1.634
H 0.397 -4.334 -0.798
H 2.058 -3.198 0.649
H 1.775 -0.848 1.251

Bonds of each atom but hydrogen, with their lengths:
C1: C2 1.521, H12 1.090, H13 1.089, H14 1.089
C2: C1 1.521, C3 1.542, H15 1.095, H16 1.092
C3: C2 1.542, C4 1.532, C5 1.527, C6 1.526
C4: C3 1.532, H17 1.090, H18 1.090, H19 1.092
C5: C3 1.527, H20 1.091, H21 1.091, H22 1.089
C6: C3 1.526, C7 1.400, C11 1.395
C7: C6 1.400, C8 1.388, H23 1.082
C8: C7 1.388, C9 1.392, H24 1.081
C9: C8 1.392, C10 1.387, H25 1.080
C10: C9 1.387, C11 1.393, H26 1.081
C11: C6 1.395, C10 1.393, H27 1.081

Aromatic bonds: C6:C7, C6:C11, C7:C8, C8:C9, C9:C10, C10:C11

SMILES: CCC(C)(C)c1ccccc1

---

15
C4H8BrClO
C 1.868 1.263 -0.710
O 0.920 0.655 0.138
C -0.319 0.475 -0.512
C -1.266 -0.190 0.464
C -0.743 -1.526 0.946
Cl -0.608 -2.691 -0.384
Br -1.906 -2.231 2.329
H 1.526 2.250 -1.035
H 2.787 1.370 -0.144
H 2.056 0.647 -1.594
H -0.189 -0.141 -1.409
H -0.731 1.442 -0.822
H -1.387 0.450 1.338
H -2.243 -0.330 0.003
H 0.238 -1.443 1.394

Bonds of each atom but hydrogen, with their lengths:
C1: O2 1.410, H8 1.094, H9 1.085, H10 1.094
O2: C1 1.410, C3 1.411
C3: O2 1.411, C4 1.514, H11 1.096, H12 1.096
C4: C3 1.514, C5 1.514, H13 1.090, H14 1.089
C5: C4 1.514, Cl6 1.773, Br7 1.940, H15 1.082
Cl6: C5 1.773
Br7: C5 1.940

SMILES: COCC[C@H](Cl)Br

---

18
C6H6N2O3S
C 1.363 2.398 -0.331
S 0.807 1.653 1.168
O 1.940 1.048 1.795
O -0.017 2.588 1.869
C -0.270 0.400 0.621
C -1.616 0.275 0.733
C -1.948 -0.972 0.130
C -0.768 -1.507 -0.307
C -0.458 -2.730 -0.989
N 0.782 -3.004 -1.283
N 1.867 -3.223 -1.535
O 0.270 -0.682 -0.017
H 2.077 3.166 -0.040
H 0.512 2.836 -0.845
H 1.850 1.639 -0.935
H -2.271 0.990 1.197
H -2.921 -1.418 0.038
H -1.198 -3.456 -1.271

Bonds of each atom but hydrogen, with their lengths:
C1: S2 1.764, H13 1.088, H14 1.086, H15 1.085
S2: C1 1.764, O3 1.429, O4 1.430, C5 1.740
O3: S2 1.429
O4: S2 1.430
C5: S2 1.740, C6 1.356, O12 1.367
C6: C5 1.356, C7 1.424, H16 1.075
C7: C6 1.424, C8 1.367, H17 1.074
C8: C7 1.367, C9 1.434, O12 1.357
C9: C8 1.434, N10 1.303, H18 1.074
N10: C9 1.303, N11 1.135
N11: N10 1.135
O12: C5 1.367, C8 1.357

Double bonds: S2=O3, S2=O4, C9=N10, N10=N11
Aromatic bonds: C5:C6, C5:O12, C6:C7, C7:C8, C8:O12

SMILES: CS(=O)(=O)c1ccc(C=[N+]=[N-])o1

---

18
C5H10O2Si
C -0.772 -1.877 -1.519
C -1.557 -0.798 -1.493
C -1.079 0.602 -1.725
Si -0.756 1.450 -0.092
C 0.783 0.581 0.637
O 1.688 0.169 -0.054
O 0.785 0.488 1.979
C 1.951 -0.141 2.535
H 0.284 -1.795 -1.742
H -1.170 -2.860 -1.315
H -2.607 -0.917 -1.249
H -0.136 0.601 -2.275
H -1.806 1.177 -2.300
H -0.401 2.874 -0.258
H -1.894 1.323 0.836
H 2.041 -1.159 2.163
H 1.801 -0.135 3.608
H 2.844 0.416 2.266

Bonds of each atom but hydrogen, with their lengths:
C1: C2 1.335, H9 1.082, H10 1.080
C2: C1 1.335, C3 1.497, H11 1.085
C3: C2 1.497, Si4 1.868, H12 1.092, H13 1.091
Si4: C3 1.868, C5 1.912, H14 1.477, H15 1.474
C5: Si4 1.912, O6 1.211, O7 1.345
O6: C5 1.211
O7: C5 1.345, C8 1.437
C8: O7 1.437, H16 1.088, H17 1.083, H18 1.086

Double bonds: C1=C2, C5=O6

SMILES: C=CC[SiH2]C(=O)OC

---

11
C3H5N3
N 1.377 -1.327 2.656
C 0.509 -1.063 1.939
C -0.569 -0.734 1.003
C -0.030 -0.185 -0.285
N -0.466 0.935 -0.705
N -0.012 1.367 -1.929
H -1.147 -1.643 0.825
H -1.228 0.007 1.451
H 0.715 -0.767 -0.829
H -0.065 2.371 -1.966
H 0.919 1.039 -2.160

Bonds of each atom but hydrogen, with their lengths:
N1: C2 1.156
C2: N1 1.156, C3 1.465
C3: C2 1.465, C4 1.500, H7 1.092, H8 1.088
C4: C3 1.500, N5 1.273, H9 1.091
N5: C4 1.273, N6 1.375
N6: N5 1.375, H10 1.006, H11 1.014

Double bond: C4=N5
Triple bond: N1#C2

SMILES: N#CC/C=N/N

---

20
C12H7N
C 2.790 4.160 0.053
C 1.682 3.730 0.263
C 0.370 3.246 0.548
C -0.200 2.274 -0.127
C -0.771 1.290 -0.778
C -0.647 -0.129 -0.415
C -1.349 -1.085 -1.152
C -1.256 -2.433 -0.836
C -0.451 -2.839 0.228
C -0.353 -4.229 0.563
N -0.276 -5.352 0.836
C 0.260 -1.890 0.970
C 0.160 -0.548 0.647
H 3.766 4.532 -0.139
H -0.170 3.712 1.365
H -1.376 1.525 -1.647
H -1.972 -0.770 -1.977
H -1.803 -3.169 -1.407
H 0.882 -2.213 1.790
H 0.713 0.186 1.219

Bonds of each atom but hydrogen, with their lengths:
C1: C2 1.207, H14 1.062
C2: C1 1.207, C3 1.427
C3: C2 1.427, C4 1.314, H15 1.085
C4: C3 1.314, C5 1.311
C5: C4 1.311, C6 1.470, H16 1.085
C6: C5 1.470, C7 1.396, C13 1.398
C7: C6 1.396, C8 1.388, H17 1.081
C8: C7 1.388, C9 1.395, H18 1.080
C9: C8 1.395, C10 1.433, C12 1.399
C10: C9 1.433, N11 1.158
N11: C10 1.158
C12: C9 1.399, C13 1.384, H19 1.079
C13: C6 1.398, C12 1.384, H20 1.082

Double bonds: C3=C4, C4=C5
Triple bonds: C1#C2, C10#N11
Aromatic bonds: C6:C7, C6:C13, C7:C8, C8:C9, C9:C12, C12:C13

SMILES: C#CC=C=Cc1ccc(C#N)cc1